Effects of one substituent, calculated (isolated molecules, 298.15 K, machine-learned potential, ±0.5 kcal/mol):

**Bond dissociation enthalpy**

| substituent | molecule | product | bond dissociation enthalpy (kcal/mol) |
| --- | --- | --- | --- |
| fluoro | CP(C)C(CF)N=O | CP(C)[CH]CF + [N]=O | 35.8 |
| isopropenyl | C=C(C)CC(N=O)P(C)C | C=C(C)C[CH]P(C)C + [N]=O | 36.9 |
| dimethylamino | CN(C)CC(N=O)P(C)C | CN(C)C[CH]P(C)C + [N]=O | 36.1 |
| H | CC(N=O)P(C)C | C[CH]P(C)C + [N]=O | 37.1 |
| propargyl | C#CCCC(N=O)P(C)C | C#CCC[CH]P(C)C + [N]=O | 37.0 |
| methoxy | COCC(N=O)P(C)C | COC[CH]P(C)C + [N]=O | 36.8 |
| 4-cyanophenyl | CP(C)C(Cc1ccc(C#N)cc1)N=O | CP(C)[CH]Cc1ccc(C#N)cc1 + [N]=O | 36.5 |
| difluoromethyl | CP(C)C(CC(F)F)N=O | CP(C)[CH]CC(F)F + [N]=O | 35.7 |

| substituent | molecule | product | bond dissociation enthalpy (kcal/mol) |
| --- | --- | --- | --- |
| trimethylsilyl | C[Si](C)(C)CC(CN)Oc1ccccc1 | [CH2][Si](C)(C)C + NC[CH]Oc1ccccc1 | 85.3 |
| chloro | NCC(CCl)Oc1ccccc1 | NC[CH]Oc1ccccc1 + [CH2]Cl | 85.8 |
| trifluoromethyl | NCC(CC(F)(F)F)Oc1ccccc1 | NC[CH]Oc1ccccc1 + [CH2]C(F)(F)F | 89.3 |
| fluoromethyl | NCC(CCF)Oc1ccccc1 | NC[CH]Oc1ccccc1 + [CH2]CF | 88.2 |
| propargyl | C#CCCC(CN)Oc1ccccc1 | C#CC[CH2] + NC[CH]Oc1ccccc1 | 88.4 |
| H | CC(CN)Oc1ccccc1 | [CH3] + NC[CH]Oc1ccccc1 | 87.9 |

**Deprotonation enthalpy**

| substituent | molecule | product | deprotonation enthalpy (kcal/mol) |
| --- | --- | --- | --- |
| hydroxymethyl | O=C(CCO)OC(=O)CC(F)F | O=C([CH-]CO)OC(=O)CC(F)F | 344.5 |
| tert-butyl | CC(C)(C)CC(=O)OC(=O)CC(F)F | CC(C)(C)[CH-]C(=O)OC(=O)CC(F)F | 344.7 |
| 4-methylphenyl | Cc1ccc(CC(=O)OC(=O)CC(F)F)cc1 | Cc1ccc([CH-]C(=O)OC(=O)CC(F)F)cc1 | 334.5 |
| H | CC(=O)OC(=O)CC(F)F | [CH2-]C(=O)OC(=O)CC(F)F | 346.6 |
| trifluoromethoxy | O=C(COC(F)(F)F)OC(=O)CC(F)F | O=C([CH-]OC(F)(F)F)OC(=O)CC(F)F | 335.8 |
| propynyl | CC#CCC(=O)OC(=O)CC(F)F | CC#C[CH-]C(=O)OC(=O)CC(F)F | 338.1 |